## Computed reaction enthalpies from bond strengths (isolated molecules, 298.15 K, bond dissociation enthalpies in kcal/mol, from a machine-learned potential, ±0.5 kcal/mol)

CC(=N)OCBr + chloromethane (CCl) → CC(=N)OC(C)Br + hydrogen chloride (Cl); broken C-H in CC(=N)OCBr 97.7, C-Cl in chloromethane (CCl) 83.6; formed C-C in CC(=N)OC(C)Br 90.8, H-Cl in hydrogen chloride (Cl) 103.0; ΔH 181.3 - 193.8 = -12.5 kcal/mol

CC(=N)OCC(C)C + chloromethane (CCl) → isobutane (CC(C)C) + CC(=N)OCCl; broken C-C in CC(=N)OCC(C)C 88.1, C-Cl in chloromethane (CCl) 83.6; formed C-C in isobutane (CC(C)C) 88.2, C-Cl in CC(=N)OCCl 81.7; ΔH 171.7 - 169.9 = 1.8 kcal/mol

CC(=N)OCC(F)(F)F + hydrogen chloride (Cl) → FC(F)(F)CCl + CC(=N)O; broken C-O in CC(=N)OCC(F)(F)F 79.6, Cl-H in hydrogen chloride (Cl) 103.0; formed C-Cl in FC(F)(F)CCl 82.6, O-H in CC(=N)O 100.8; ΔH 182.6 - 183.4 = -0.8 kcal/mol